**Reaction enthalpies from bond strengths (computed, isolated molecules, 298.15 K, bond dissociation enthalpies in kJ/mol, machine-learned potential, ±2 kJ/mol)**

CN=C(CCCl)C(C)C + F -> FCCl + CN=C(C)C(C)C: ΔH 53 kJ/mol
  broken: C-C in CN=C(CCCl)C(C)C 325, F-H in F 570
  formed: C-F in FCCl 459, C-H in CN=C(C)C(C)C 383

N#Cc1ccc(CO)s1 + Br -> OCc1ccc(Br)s1 + C#N: ΔH 60 kJ/mol
  broken: C-C in N#Cc1ccc(CO)s1 572, Br-H in Br 365
  formed: C-Br in OCc1ccc(Br)s1 349, C-H in C#N 528

CC(C)COC(=O)C(N)Cl + [H][H] -> NC(Cl)C=O + CC(C)CO: ΔH 39 kJ/mol
  broken: C-O in CC(C)COC(=O)C(N)Cl 426, H-H in [H][H] 435
  formed: C-H in NC(Cl)C=O 385, O-H in CC(C)CO 437